## Bond strengths, calculated (isolated molecules, 298.15 K, from a machine-learned potential, ±1.9 kJ/mol)

### CC1CCC(F)C1=O

bond: radicals formed; bond dissociation enthalpy (kJ/mol)
C-C: [CH3] + O=C1[CH]CCC1F; 337.8
C-F: CC1CC[CH]C1=O + [F]; 422.6
C-H: [CH2]C1CCC(F)C1=O + [H]; 426.1
C-H: C[C]1CCC(F)C1=O + [H]; 358.2
C-H: CC1[CH]CC(F)C1=O + [H]; 413.6
C-H: CC1C[CH]C(F)C1=O + [H]; 414.3
C-H: CC1CC[C](F)C1=O + [H]; 366.9

### CNC(=O)CP(C)(C)=O

C-N: [CH3] + CP(C)(=O)CC([NH])=O; 406.1
C-N: C[NH] + CP(C)(=O)C[C]=O; 423.6
C-C: CN[C]=O + [CH2]P(C)(C)=O; 385.4
C-P: [CH2]C(=O)NC + C[P](C)=O; 359.9
C-P: CNC(=O)C[P](C)=O + [CH3]; 366.0
C-H: [CH2]NC(=O)CP(C)(C)=O + [H]; 390.0
N-H: C[N]C(=O)CP(C)(C)=O + [H]; 457.7
C-H: CNC(=O)[CH]P(C)(C)=O + [H]; 405.6
C-H: [CH2]P(C)(=O)CC(=O)NC + [H]; 431.1

### SCCCS

C-S: [SH] + [CH2]CCS; 314.0
C-C: [CH2]S + [CH2]CS; 346.7
S-H: [S]CCCS + [H]; 362.5
C-H: S[CH]CCS + [H]; 392.8
C-H: SC[CH]CS + [H]; 407.0